Calculated conformers of C[Si](C)(C)CO/C=C\C1CC1 (gas phase, atoms numbered as in the SMILES, hydrogens last, from a machine-learned potential, ±0.1 kcal/mol)

conformer: shape | relative energy (kcal/mol)
- 1: C1-Si2-C5-O6 -180°; Si2-C5-O6-C7 178°; C5-O6-C7-C8 -179°; C7-C8-C9-C10 -146° | 0.00
- 2: C1-Si2-C5-O6 56°; Si2-C5-O6-C7 179°; C5-O6-C7-C8 163°; C7-C8-C9-C10 35° | 1.01
- 3: C1-Si2-C5-O6 61°; Si2-C5-O6-C7 -180°; C5-O6-C7-C8 -168°; C7-C8-C9-C10 119° | 1.35
- 4: C1-Si2-C5-O6 -64°; Si2-C5-O6-C7 -180°; C5-O6-C7-C8 164°; C7-C8-C9-C10 -44° | 1.38
- 5: C1-Si2-C5-O6 61°; Si2-C5-O6-C7 89°; C5-O6-C7-C8 -168°; C7-C8-C9-C10 35° | 2.25